Effects of one substituent, calculated (gas phase, 298.15 K, ±0.6 kcal/mol)

Bond dissociation enthalpy

substituent	molecule	product	bond dissociation enthalpy (kcal/mol)
methyl	Cc1c[nH]c2cc(C(C)C)ccc12	Cc1c[nH]c2cc(C(C)C)c[c]c12 + [H]	112.7
ethyl	CCc1c[nH]c2cc(C(C)C)ccc12	CCc1c[nH]c2cc(C(C)C)c[c]c12 + [H]	112.5
isopropyl	CC(C)c1ccc2c(C(C)C)c[nH]c2c1	CC(C)c1c[c]c2c(C(C)C)c[nH]c2c1 + [H]	112.1
formyl	CC(C)c1ccc2c(C=O)c[nH]c2c1	CC(C)c1c[c]c2c(C=O)c[nH]c2c1 + [H]	114.2
ethynyl	C#Cc1c[nH]c2cc(C(C)C)ccc12	C#Cc1c[nH]c2cc(C(C)C)c[c]c12 + [H]	113.8
methylthio	CSc1c[nH]c2cc(C(C)C)ccc12	CSc1c[nH]c2cc(C(C)C)c[c]c12 + [H]	113.4
hydroxy	CC(C)c1ccc2c(O)c[nH]c2c1	CC(C)c1c[c]c2c(O)c[nH]c2c1 + [H]	112.3
aminomethyl	CC(C)c1ccc2c(CN)c[nH]c2c1	CC(C)c1c[c]c2c(CN)c[nH]c2c1 + [H]	112.3
cyclopropyl	CC(C)c1ccc2c(C3CC3)c[nH]c2c1	CC(C)c1c[c]c2c(C3CC3)c[nH]c2c1 + [H]	112.3
fluoro	CC(C)c1ccc2c(F)c[nH]c2c1	CC(C)c1c[c]c2c(F)c[nH]c2c1 + [H]	113.7
acetyl	CC(=O)c1c[nH]c2cc(C(C)C)ccc12	CC(=O)c1c[nH]c2cc(C(C)C)c[c]c12 + [H]	112.9
bromo	CC(C)c1ccc2c(Br)c[nH]c2c1	CC(C)c1c[c]c2c(Br)c[nH]c2c1 + [H]	113.9
cyano	CC(C)c1ccc2c(C#N)c[nH]c2c1	CC(C)c1c[c]c2c(C#N)c[nH]c2c1 + [H]	114.1
nitro	CC(C)c1ccc2c([N+](=O)[O-])c[nH]c2c1	CC(C)c1c[c]c2c([N+](=O)[O-])c[nH]c2c1 + [H]	114.9
methylsulfonyl	CC(C)c1ccc2c(S(C)(=O)=O)c[nH]c2c1	CC(C)c1c[c]c2c(S(C)(=O)=O)c[nH]c2c1 + [H]	114.2
trifluoromethyl	CC(C)c1ccc2c(C(F)(F)F)c[nH]c2c1	CC(C)c1c[c]c2c(C(F)(F)F)c[nH]c2c1 + [H]	113.8
phenyl	CC(C)c1ccc2c(-c3ccccc3)c[nH]c2c1	CC(C)c1c[c]c2c(-c3ccccc3)c[nH]c2c1 + [H]	112.2
acetamido	CC(=O)Nc1c[nH]c2cc(C(C)C)ccc12	CC(=O)Nc1c[nH]c2cc(C(C)C)c[c]c12 + [H]	112.2
carboxy	CC(C)c1ccc2c(C(=O)O)c[nH]c2c1	CC(C)c1c[c]c2c(C(=O)O)c[nH]c2c1 + [H]	114.5
carbamoyl	CC(C)c1ccc2c(C(N)=O)c[nH]c2c1	CC(C)c1c[c]c2c(C(N)=O)c[nH]c2c1 + [H]	111.0
amino	CC(C)c1ccc2c(N)c[nH]c2c1	CC(C)c1c[c]c2c(N)c[nH]c2c1 + [H]	112.6
hydroxymethyl	CC(C)c1ccc2c(CO)c[nH]c2c1	CC(C)c1c[c]c2c(CO)c[nH]c2c1 + [H]	113.5
H	CC(C)c1ccc2cc[nH]c2c1	CC(C)c1c[c]c2cc[nH]c2c1 + [H]	112.8
methoxy	COc1c[nH]c2cc(C(C)C)ccc12	COc1c[nH]c2cc(C(C)C)c[c]c12 + [H]	113.6
tert-butyl	CC(C)c1ccc2c(C(C)(C)C)c[nH]c2c1	CC(C)c1c[c]c2c(C(C)(C)C)c[nH]c2c1 + [H]	111.6
acetoxy	CC(=O)Oc1c[nH]c2cc(C(C)C)ccc12	CC(=O)Oc1c[nH]c2cc(C(C)C)c[c]c12 + [H]	113.5
chloro	CC(C)c1ccc2c(Cl)c[nH]c2c1	CC(C)c1c[c]c2c(Cl)c[nH]c2c1 + [H]	113.9
dimethylamino	CC(C)c1ccc2c(N(C)C)c[nH]c2c1	CC(C)c1c[c]c2c(N(C)C)c[nH]c2c1 + [H]	111.9
methoxycarbonyl	COC(=O)c1c[nH]c2cc(C(C)C)ccc12	COC(=O)c1c[nH]c2cc(C(C)C)c[c]c12 + [H]	114.1
vinyl	C=Cc1c[nH]c2cc(C(C)C)ccc12	C=Cc1c[nH]c2cc(C(C)C)c[c]c12 + [H]	111.5
mercapto	CC(C)c1ccc2c(S)c[nH]c2c1	CC(C)c1c[c]c2c(S)c[nH]c2c1 + [H]	113.7

substituent	molecule	product	bond dissociation enthalpy (kcal/mol)
2-thienyl	NCC(Cl)c1cccs1	N[CH]C(Cl)c1cccs1 + [H]	89.8
hydroxy	NCC(O)Cl	N[CH]C(O)Cl + [H]	94.0
trifluoromethoxy	NCC(Cl)OC(F)(F)F	N[CH]C(Cl)OC(F)(F)F + [H]	91.6
methoxymethyl	COCC(Cl)CN	COCC(Cl)[CH]N + [H]	90.8
methoxy	COC(Cl)CN	COC(Cl)[CH]N + [H]	90.6
dimethylphosphino	CP(C)C(Cl)CN	CP(C)C(Cl)[CH]N + [H]	89.2
H	NCCCl	N[CH]CCl + [H]	89.6
methyl	CC(Cl)CN	CC(Cl)[CH]N + [H]	90.1

Loss of water

substituent	molecule	product	reaction enthalpy (kcal/mol)
isopropyl	CC(C)CC(CO)c1ccc(N)cc1	C=C(CC(C)C)c1ccc(N)cc1 + O	5.3
allyl	C=CCCC(CO)c1ccc(N)cc1	C=CCCC(=C)c1ccc(N)cc1 + O	6.5
ethyl	CCCC(CO)c1ccc(N)cc1	C=C(CCC)c1ccc(N)cc1 + O	6.5
chloromethyl	Nc1ccc(C(CO)CCCl)cc1	C=C(CCCl)c1ccc(N)cc1 + O	7.1
cyanomethyl	N#CCCC(CO)c1ccc(N)cc1	C=C(CCC#N)c1ccc(N)cc1 + O	7.2
H	CC(CO)c1ccc(N)cc1	C=C(C)c1ccc(N)cc1 + O	6.3